Geometry of FC(F)(F)c1cncc(S)c1, C6H4F3NS, computed (gas phase, Å, at the energy minimum):

15
FC(F)(F)c1cncc(S)c1
F -1.60 -1.90 -1.98
C -0.35 -1.61 -1.64
F 0.27 -1.15 -2.73
F 0.25 -2.75 -1.30
C -0.30 -0.61 -0.52
C -1.30 -0.59 0.44
N -1.28 0.24 1.48
C -0.25 1.08 1.59
C 0.80 1.14 0.67
S 2.14 2.27 0.81
C 0.77 0.27 -0.41
H -2.15 -1.26 0.37
H -0.26 1.75 2.44
H 1.71 2.85 1.94
H 1.55 0.27 -1.16

Rotational constants (GHz): 1.859, 0.572, 0.473